Reaction thermochemistry (computed, isolated molecules, 298.15 K, machine-learned potential, ±2 kJ/mol)

reaction: heat of reaction (kJ/mol); ΔG (kJ/mol)
CCC(=O)CO + [H][H] -> CCC(O)CO: -56; -18
CCC(=O)CO + C -> CCC=O + CCO: 45; 37
CCC(=O)CS(C)(=O)=O + CO -> CCC(O)(CS(C)(=O)=O)OC: -49; 11
CCC(=O)CS(C)(=O)=O + C -> CCC + CS(=O)(=O)CC=O: 52; 44